Calculated effects of one substituent (isolated molecules, 298.15 K, ±2 kJ/mol)

Bond dissociation enthalpy

substituent: molecule | product | bond dissociation enthalpy (kJ/mol)
cyclopropyl: NCNC(=O)NCC1CC1 | [NH]CN + O=[C]NCC1CC1 | 395.2
carboxy: NCNC(=O)NCC(=O)O | [NH]CN + O=[C]NCC(=O)O | 398.1
mercapto: NCNC(=O)NCS | [NH]CN + O=[C]NCS | 400.8
fluoro: NCNC(=O)NCF | [NH]CN + O=[C]NCF | 401.1
dimethylamino: CN(C)CNC(=O)NCN | CN(C)CN[C]=O + [NH]CN | 401.4
carbamoyl: NCNC(=O)NCC(N)=O | [NH]CN + NC(=O)CN[C]=O | 403.6
acetamido: CC(=O)NCNC(=O)NCN | CC(=O)NCN[C]=O + [NH]CN | 404.9
hydroxy: NCNC(=O)NCO | [NH]CN + O=[C]NCO | 405.1

Oxidation of the sulfur atom with hydrogen peroxide with OO

substituent: molecule | product | reaction enthalpy (kJ/mol)
hydroxymethyl: CCSCCO | CCS(=O)CCO + O | -225.0
ethyl: CCCSCC | CCCS(=O)CC + O | -222.5
amino: CCSCN | CCS(=O)CN + O | -221.7
aminomethyl: CCSCCN | CCS(=O)CCN + O | -220.3
acetamido: CCSCNC(C)=O | CCS(=O)CNC(C)=O + O | -220.1
acetyl: CCSCC(C)=O | CCS(=O)CC(C)=O + O | -216.6
bromo: CCSCBr | CCS(=O)CBr + O | -210.5
acetoxy: CCSCOC(C)=O | CCS(=O)COC(C)=O + O | -209.0

Proton affinity

substituent: molecule | product | proton affinity (kJ/mol)
cyano: N#Cc1nc2ccc([N+](=O)[O-])cc2[nH]1 | N#Cc1[nH]c2cc([N+](=O)[O-])ccc2[nH+]1 | 854.1
hydroxy: O=[N+]([O-])c1ccc2nc(O)[nH]c2c1 | O=[N+]([O-])c1ccc2[nH+]c(O)[nH]c2c1 | 886.0
carboxy: O=C(O)c1nc2ccc([N+](=O)[O-])cc2[nH]1 | O=C(O)c1[nH]c2cc([N+](=O)[O-])ccc2[nH+]1 | 886.6
methoxy: COc1nc2ccc([N+](=O)[O-])cc2[nH]1 | COc1[nH]c2cc([N+](=O)[O-])ccc2[nH+]1 | 906.2
acetoxy: CC(=O)Oc1nc2ccc([N+](=O)[O-])cc2[nH]1 | CC(=O)Oc1[nH]c2cc([N+](=O)[O-])ccc2[nH+]1 | 917.2
vinyl: C=Cc1nc2ccc([N+](=O)[O-])cc2[nH]1 | C=Cc1[nH]c2cc([N+](=O)[O-])ccc2[nH+]1 | 922.7
cyclopropyl: O=[N+]([O-])c1ccc2nc(C3CC3)[nH]c2c1 | O=[N+]([O-])c1ccc2[nH+]c(C3CC3)[nH]c2c1 | 932.0
ethyl: CCc1nc2ccc([N+](=O)[O-])cc2[nH]1 | CCc1[nH]c2cc([N+](=O)[O-])ccc2[nH+]1 | 933.9